Relaxed molecules, calculated positions (Å). Atoms in the order of the SMILES, hydrogens last

C=C[C@@H](O/C=C/OC)c1ccc([N+](=O)[O-])cc1

atom	x (Å)	y (Å)	z (Å)
C1	-2.664	0.949	0.666
C2	-1.746	0.354	-0.091
C3	-0.327	0.136	0.343
O4	0.005	-1.247	0.326
C5	-0.622	-1.966	1.320
C6	-1.211	-3.122	1.009
O7	-1.779	-4.003	1.866
C8	-1.784	-3.610	3.223
C9	0.640	0.860	-0.564
C10	0.593	2.255	-0.617
C11	1.454	2.962	-1.440
C12	2.357	2.249	-2.215
N13	3.271	2.987	-3.095
O14	3.198	4.207	-3.091
O15	4.051	2.338	-3.776
C16	2.426	0.867	-2.186
C17	1.560	0.172	-1.350
H18	-2.422	1.306	1.660
H19	-3.674	1.098	0.317
H20	-1.990	-0.010	-1.083
H21	-0.207	0.519	1.365
H22	-0.551	-1.557	2.319
H23	-1.252	-3.464	-0.015
H24	-2.271	-4.407	3.774
H25	-2.340	-2.679	3.353
H26	-0.765	-3.476	3.592
H27	-0.128	2.789	-0.013
H28	1.436	4.039	-1.492
H29	3.146	0.356	-2.805
H30	1.599	-0.905	-1.303

Double bonds: C1=C2, C5=C6, N13=O14
Aromatic bonds: C9:C10, C9:C17, C10:C11, C11:C12, C12:C16, C16:C17

[SiH3]C1C=COC=C1

atom	x (Å)	y (Å)	z (Å)
Si1	0.292	-0.318	1.998
C2	-0.676	-0.189	0.381
C3	-0.157	-1.171	-0.632
C4	0.506	-0.788	-1.722
O5	0.755	0.514	-2.075
C6	0.119	1.456	-1.305
C7	-0.565	1.196	-0.193
H8	-0.241	0.655	2.977
H9	0.165	-1.682	2.555
H10	1.713	-0.023	1.736
H11	-1.723	-0.414	0.616
H12	-0.298	-2.230	-0.476
H13	0.910	-1.472	-2.451
H14	0.235	2.442	-1.723
H15	-1.033	2.027	0.315

Double bonds: C3=C4, C6=C7